**Effects of one substituent (calculated, gas phase, 298.15 K, machine-learned potential, ±2 kJ/mol)**

Bond dissociation enthalpy

| substituent | molecule | product | bond dissociation enthalpy (kJ/mol) |
| --- | --- | --- | --- |
| amino | CSc1ccc2nc(N)[nH]c2c1 | CSc1c[c]c2nc(N)[nH]c2c1 + [H] | 478 |
| carbamoyl | CSc1ccc2nc(C(N)=O)[nH]c2c1 | CSc1c[c]c2nc(C(N)=O)[nH]c2c1 + [H] | 479 |
| acetyl | CSc1ccc2nc(C(C)=O)[nH]c2c1 | CSc1c[c]c2nc(C(C)=O)[nH]c2c1 + [H] | 479 |
| acetoxy | CSc1ccc2nc(OC(C)=O)[nH]c2c1 | CSc1c[c]c2nc(OC(C)=O)[nH]c2c1 + [H] | 479 |
| formyl | CSc1ccc2nc(C=O)[nH]c2c1 | CSc1c[c]c2nc(C=O)[nH]c2c1 + [H] | 480 |
| fluoro | CSc1ccc2nc(F)[nH]c2c1 | CSc1c[c]c2nc(F)[nH]c2c1 + [H] | 480 |
| chloro | CSc1ccc2nc(Cl)[nH]c2c1 | CSc1c[c]c2nc(Cl)[nH]c2c1 + [H] | 480 |
| bromo | CSc1ccc2nc(Br)[nH]c2c1 | CSc1c[c]c2nc(Br)[nH]c2c1 + [H] | 480 |

| substituent | molecule | product | bond dissociation enthalpy (kJ/mol) |
| --- | --- | --- | --- |
| acetamido | CCCCCNC(C)=O | [CH3] + [CH2]CCCNC(C)=O | 373 |
| H | pentane (CCCCC) | [CH3] + [CH2]CCC | 374 |
| acetoxy | CCCCCOC(C)=O | [CH3] + [CH2]CCCOC(C)=O | 374 |
| bromo | CCCCCBr | [CH3] + [CH2]CCCBr | 374 |
| methyl | hexane (CCCCCC) | [CH3] + [CH2]CCCC | 374 |
| vinyl | C=CCCCCC | [CH2]CCCC=C + [CH3] | 374 |
| trifluoromethyl | CCCCCC(F)(F)F | [CH3] + [CH2]CCCC(F)(F)F | 375 |
| formyl | CCCCCC=O | [CH3] + [CH2]CCCC=O | 375 |

Proton affinity

| substituent | molecule | product | proton affinity (kJ/mol) |
| --- | --- | --- | --- |
| trifluoromethyl | C[Si](C)(C)CC(=O)CC(O)C(F)(F)F | C[Si](C)(C)CC(=[OH+])CC(O)C(F)(F)F | 885 |
| formyl | C[Si](C)(C)CC(=O)CC(O)C=O | C[Si](C)(C)CC(=[OH+])CC(O)C=O | 888 |
| chloromethyl | C[Si](C)(C)CC(=O)CC(O)CCl | C[Si](C)(C)CC(=[OH+])CC(O)CCl | 898 |
| H | C[Si](C)(C)CC(=O)CCO | C[Si](C)(C)CC(=[OH+])CCO | 908 |
| hydroxymethyl | C[Si](C)(C)CC(=O)CC(O)CO | C[Si](C)(C)CC(=[OH+])CC(O)CO | 915 |
| vinyl | C=CC(O)CC(=O)C[Si](C)(C)C | C=CC(O)CC(=[OH+])C[Si](C)(C)C | 916 |
| benzyl | C[Si](C)(C)CC(=O)CC(O)Cc1ccccc1 | C[Si](C)(C)CC(=[OH+])CC(O)Cc1ccccc1 | 922 |